Proton affinities, computed (isolated molecules, 298.15 K, ±0.5 kcal/mol)

NCc1cccc(C(=O)CCl)c1:

ion formed: atom | proton affinity (kcal/mol)
[NH3+]Cc1cccc(C(=O)CCl)c1: N | 218.0
NCc1cccc(C(=[OH+])CCl)c1: O | 208.8

NCc1cccc(C(=O)CS)c1:

[NH3+]Cc1cccc(C(=O)CS)c1: N | 218.7
NCc1cccc(C(=[OH+])CS)c1: O | 207.5
NCc1cccc(C(=O)C[SH2+])c1: S | 196.0

Nc1cccc(C(=O)CBr)c1:

Nc1cccc(C(=[OH+])CBr)c1: O | 207.9
[NH3+]c1cccc(C(=O)CBr)c1: N | 206.8

Nc1cccc(C(=O)CC(=O)O)c1:

[NH3+]c1cccc(C(=O)CC(=O)O)c1: N | 207.3
Nc1cccc(C(=[OH+])CC(=O)O)c1: O | 204.0

Nc1cccc(C(=O)CC(F)(F)F)c1:

[NH3+]c1cccc(C(=O)CC(F)(F)F)c1: N | 204.9
Nc1cccc(C(=[OH+])CC(F)(F)F)c1: O | 203.0

Nc1cccc(C(=O)CC=O)c1:

Nc1cccc(C(=[OH+])CC=O)c1: O | 213.8
[NH3+]c1cccc(C(=O)CC=O)c1: N | 207.5

Nc1cccc(C(=O)CCO)c1:

Nc1cccc(C(=[OH+])CCO)c1: O | 208.1
[NH3+]c1cccc(C(=O)CCO)c1: N | 207.8

O=C(CBr)c1cccc(C(F)(F)F)c1:

[OH+]=C(CBr)c1cccc(C(F)(F)F)c1: O | 197.9